**Computed proton affinities (isolated molecules, 298.15 K, from a machine-learned potential, ±0.5 kcal/mol)**

COc1nc2ccc(SC)cc2[nH]1

{"ion_formed": "COc1[nH]c2cc(SC)ccc2[nH+]1", "atom": "N", "proton_affinity_kcal_per_mol": 227.8}
{"ion_formed": "COc1nc2ccc([SH+]C)cc2[nH]1", "atom": "S", "proton_affinity_kcal_per_mol": 208.3}
{"ion_formed": "C[OH+]c1nc2ccc(SC)cc2[nH]1", "atom": "O", "proton_affinity_kcal_per_mol": 175.7}

C#CCOCc1ccccc1

{"ion_formed": "C#CC[OH+]Cc1ccccc1", "atom": "O", "proton_affinity_kcal_per_mol": 197.3}